Geometry, calculated (isolated molecules, Å, at the energy minimum)

18
C8H8FN
H 0.7363 1.7490 1.6413
N -0.4186 3.4237 1.2236
C -0.0662 2.1002 1.0060
C -0.5778 -2.2077 -1.2034
H 0.9239 -3.7220 -1.0419
C 1.4923 -1.8498 -0.1040
C 1.1151 -0.5445 0.1756
C 0.6458 -2.7073 -0.8019
H 1.8100 0.1081 0.6841
H -1.4253 1.6695 -0.5261
C -0.9847 -0.9156 -0.9318
H -1.2916 3.7087 0.8118
H -1.9579 -0.5855 -1.2667
C -0.5920 1.3028 0.0638
F -1.4125 -3.0107 -1.8878
H -0.3242 3.7418 2.1719
H 2.4647 -2.2032 0.2085
C -0.1374 -0.0575 -0.2230
SMILES: N/C=C/c1cccc(F)c1

18
C8H8FN
C -1.5248 -0.5929 -0.5871
C 1.4564 0.7589 1.2675
C -0.2624 1.5295 -0.7230
H -2.4219 -2.4394 -0.9775
C 0.7615 2.3757 -0.3234
H -2.3973 -0.0968 -0.9884
H 0.3834 -2.4113 -0.1331
C 0.4447 -0.1061 0.8926
C 1.6468 1.9949 0.6814
H 2.4530 2.6319 1.0120
H -0.5601 -3.7035 -0.6069
H 0.3181 -1.0302 1.4371
H 0.8764 3.3412 -0.7952
F 2.2834 0.3794 2.2587
N -0.5455 -2.8001 -0.1669
C -0.4323 0.2692 -0.1334
H -0.9415 1.8370 -1.5063
C -1.5381 -1.9376 -0.6082
SMILES: N/C=C\c1cccc(F)c1

19
C7H10O2
H -2.0908 -0.7534 -2.2156
O -3.7430 -0.3427 -0.9490
H 0.5335 0.7044 1.4008
C -1.4106 0.2186 -0.3908
H 2.7055 0.6511 2.3089
C 0.8521 0.0871 0.5661
C -2.4107 -0.0867 -1.4224
C -3.5100 0.8390 -1.7101
H 2.4532 -0.9561 -0.3127
H 3.9984 0.4954 1.1174
C 3.1408 -0.0125 1.5566
H 0.1668 -0.8481 -1.2699
C 2.1238 -0.3321 0.5117
H -3.5758 1.7641 -1.1506
O 3.6744 -1.1872 2.1569
H -3.9521 0.8454 -2.6981
H 2.9376 -1.6954 2.5022
C -0.1469 -0.2246 -0.4388
H -1.7463 0.8340 0.4371
SMILES: OC/C=C/C=C/[C@@H]1CO1

19
C7H10O2
C 1.2494 3.3433 0.6947
H -0.9984 0.0327 -0.2241
C 0.5791 2.0493 0.8614
H -1.1850 -2.4281 -2.8460
C 0.9834 -0.4117 0.5940
C 1.3670 0.8135 0.9874
C -0.6015 -2.0085 -0.3922
H 1.6700 -1.2345 0.7549
H 2.3311 3.3697 0.6484
H -2.5237 -1.4855 -1.1467
H 0.7291 4.1479 0.1908
C -1.8956 -2.3747 -1.0397
H 2.3355 0.9390 1.4562
O -1.7009 -3.0186 -2.2934
O 0.7103 2.9701 1.9583
C -0.2788 -0.7564 -0.0379
H 0.1026 -2.8172 -0.2258
H -0.4344 1.9666 0.4918
H -2.4393 -3.0968 -0.4319
SMILES: OC/C=C/C=C\[C@@H]1CO1

19
C7H10O2
H 0.5780 1.0664 -2.7672
C -1.6677 -1.3790 0.9758
H -1.9586 -1.3906 -0.0659
C 2.0473 1.8374 -1.3521
C 0.3642 0.0261 0.5153
C 0.8572 1.0120 -1.7214
O 3.1404 1.5953 -2.2302
H -0.1430 -0.7819 2.3823
H 2.3437 1.6802 -0.3142
H 1.2392 0.4902 0.9500
H 1.8172 2.8958 -1.4704
H -3.7592 -1.6378 1.6354
C -0.4215 -0.6876 1.3396
H 3.3403 0.6576 -2.1975
H -0.7026 -0.3017 -1.3468
C 0.1330 0.2267 -0.9061
H -2.5899 -1.1321 2.9619
O -1.8840 -2.6355 1.6418
C -2.7341 -1.5416 1.9697
SMILES: OC/C=C\C=C/[C@@H]1CO1